Distorted molecules: calculated positions (bohr) and forces (hartree/bohr, ±0.00018); atoms in the order of the SMILES, hydrogens last

**COC(=O)[C@@H]1C(=O)OC[C@@H]1N(C)C**

Energy above the relaxed shape: 0.2713 hartree

atom x y z Fx Fy Fz
C1 -5.276 -0.171 -2.793 -0.0288 -0.0538 -0.0016
O2 -2.978 1.091 -2.174 -0.0572 -0.0198 0.0299
C3 -3.108 1.344 0.400 0.2697 0.1499 -0.1824
O4 -4.275 0.712 1.929 -0.1976 -0.1074 0.1927
C5 -0.511 2.921 1.082 0.0390 -0.1081 0.0148
C6 0.272 4.858 -0.684 0.0659 -0.1820 -0.0348
O7 -0.640 6.737 -0.670 -0.0587 0.1925 -0.0180
O8 1.941 3.844 -2.604 -0.0327 0.0096 0.0004
C9 2.273 1.075 -2.457 0.2971 0.3278 0.3163
C10 1.967 0.762 0.684 -0.1615 -0.0540 -0.1426
N11 1.529 -1.985 1.026 -0.0747 0.0799 0.0405
C12 3.516 -3.450 0.272 0.0208 0.0133 -0.0790
C13 0.779 -2.323 3.723 0.0303 0.0188 -0.0203
H14 -5.423 -0.317 -4.764 0.0049 -0.0008 -0.0275
H15 -7.077 0.557 -2.166 0.0044 0.0284 0.0078
H16 -5.604 -2.164 -1.999 0.0272 0.0226 -0.0087
H17 -0.404 3.461 3.057 -0.0104 0.0062 -0.0018
H18 4.333 1.054 -2.669 -0.0086 -0.0167 -0.0152
H19 1.387 0.101 -3.235 -0.2587 -0.2626 -0.2273
H20 3.358 1.304 1.656 0.1192 0.0528 0.0747
H21 3.695 -3.355 -1.913 0.0035 0.0016 0.0350
H22 5.310 -3.167 1.086 0.0282 0.0093 0.0154
H23 2.927 -5.235 0.555 -0.0104 -0.0706 0.0130
H24 -0.992 -1.263 4.179 0.0202 -0.0133 -0.0029
H25 2.493 -1.666 4.802 -0.0206 -0.0038 0.0063
H26 0.646 -4.311 3.889 -0.0105 -0.0200 0.0152

**N#Cc1ccc([C@@H](O)/C=C/C(=O)[C@H]2CO2)cc1**

Energy above the relaxed shape: 0.0125 hartree

atom x y z Fx Fy Fz
N1 8.653 -5.492 6.687 0.0208 -0.0059 0.0155
C2 7.030 -4.952 5.358 -0.0302 0.0052 -0.0214
C3 4.915 -4.315 3.729 0.0152 0.0012 0.0060
C4 4.562 -5.617 1.445 -0.0045 0.0157 0.0256
C5 2.556 -4.954 -0.038 -0.0207 0.0217 -0.0019
C6 0.951 -2.920 0.674 -0.0011 -0.0183 -0.0278
C7 -1.287 -2.155 -1.046 0.0093 -0.0549 -0.0100
O8 -3.574 -2.046 0.308 -0.0048 -0.0038 0.0074
C9 -0.740 0.223 -2.288 -0.0035 0.0487 -0.0008
C10 -2.092 2.346 -1.860 0.0142 0.0031 -0.0119
C11 -1.296 4.792 -3.133 -0.0319 -0.0296 0.0272
O12 0.484 4.952 -4.502 0.0270 0.0048 -0.0196
C13 -2.963 6.998 -2.669 0.0164 0.0326 -0.0120
C14 -5.712 6.765 -2.867 -0.0015 0.0049 -0.0057
O15 -4.485 7.064 -0.489 -0.0074 -0.0101 0.0063
C16 1.401 -1.611 2.865 -0.0184 0.0145 0.0056
C17 3.354 -2.322 4.427 0.0039 0.0033 0.0136
H18 5.809 -7.108 1.055 0.0125 -0.0176 -0.0105
H19 2.171 -5.905 -1.780 -0.0006 -0.0055 -0.0065
H20 -1.446 -3.643 -2.638 0.0036 0.0161 0.0232
H21 -3.823 -3.613 1.243 0.0054 0.0115 -0.0092
H22 0.947 0.457 -3.470 -0.0066 -0.0085 0.0034
H23 -3.710 2.395 -0.627 -0.0017 -0.0021 0.0011
H24 -2.025 8.808 -3.162 -0.0092 -0.0124 0.0027
H25 -6.476 4.928 -3.351 -0.0014 -0.0012 0.0069
H26 -6.823 8.381 -3.465 0.0029 -0.0016 -0.0001
H27 0.114 -0.060 3.376 0.0091 -0.0078 -0.0015
H28 3.619 -1.332 6.213 0.0033 -0.0041 -0.0054

**C=C[C@@H](CCO)S/C=C\COC**

Energy above the relaxed shape: 0.2870 hartree

atom x y z Fx Fy Fz
C1 1.405 -4.146 0.497 0.1093 0.1366 -0.0251
C2 1.599 -1.582 1.148 0.0126 -0.0207 0.0025
C3 -0.446 -0.187 2.847 0.0368 -0.0888 -0.0011
C4 0.520 1.227 5.394 0.3118 -0.1635 -0.2383
C5 2.098 -0.845 6.652 0.0166 -0.0164 0.0242
O6 0.568 -3.125 7.262 0.0317 -0.0389 -0.0706
S7 -1.934 1.876 1.000 0.0030 0.1209 0.0053
C8 -3.391 0.410 -1.211 -0.0395 -0.0787 -0.1361
C9 -3.487 0.614 -3.979 0.0229 0.0821 0.0889
C10 -2.479 3.192 -5.022 -0.1624 -0.1114 -0.1828
O11 -1.000 2.569 -7.410 -0.0449 0.0451 0.0477
C12 1.283 2.073 -6.347 -0.0099 -0.1841 -0.0976
H13 3.019 -4.757 -0.651 -0.0153 -0.0081 0.0033
H14 0.046 -5.216 1.060 -0.0839 -0.0694 0.0329
H15 3.267 -0.455 0.357 -0.0264 -0.0156 0.0132
H16 -1.687 -1.946 2.898 0.0020 0.0257 0.0285
H17 1.880 2.551 4.596 -0.0104 0.0148 0.0124
H18 -0.790 1.605 6.170 -0.3018 0.1080 0.1913
H19 2.853 -0.182 8.497 -0.0115 -0.0038 -0.0063
H20 3.935 -1.267 5.606 -0.0313 0.0001 0.0040
H21 0.851 -4.611 5.749 -0.0088 0.0725 0.0644
H22 -4.209 -1.406 -0.771 -0.0070 -0.0046 0.0148
H23 -4.964 -0.215 -5.051 -0.0057 -0.0173 -0.0047
H24 -4.151 4.446 -5.837 0.0331 -0.0253 0.0242
H25 -1.470 4.056 -3.919 0.1098 0.0957 0.1215
H26 2.486 1.674 -8.070 -0.0032 -0.0039 0.0188
H27 0.950 -0.082 -5.364 0.0255 0.0620 -0.0092
H28 2.227 3.370 -5.496 0.0469 0.0869 0.0740

**N#CCC/N=C/C1CCC1**

Energy above the relaxed shape: 0.2803 hartree

atom x y z Fx Fy Fz
N1 -4.544 3.982 0.485 0.0520 -0.0557 -0.1836
C2 -3.943 3.243 -1.795 -0.0743 0.0873 0.2731
C3 -3.502 2.176 -4.018 0.0614 0.0182 -0.1658
C4 -0.396 1.698 -4.602 -0.0732 0.1193 0.3632
N5 0.082 -0.118 -2.461 0.0805 0.0430 0.0218
C6 1.698 0.863 -0.638 -0.0737 -0.1663 -0.0640
C7 2.616 -1.023 1.397 -0.1464 0.0521 -0.0083
C8 1.478 -3.622 1.538 -0.0331 -0.0036 0.0472
C9 0.870 -3.555 4.716 0.1779 0.1229 -0.1421
C10 1.441 -0.015 3.824 -0.0827 -0.0379 0.0526
H11 -3.729 3.781 -5.703 -0.0094 -0.0372 0.0409
H12 -4.510 0.515 -4.605 -0.0077 -0.0061 0.0063
H13 0.331 3.774 -4.144 -0.0025 -0.0441 -0.0141
H14 -0.287 1.321 -6.185 0.0299 -0.0861 -0.2763
H15 2.301 2.592 -0.903 0.0372 0.0902 -0.0030
H16 4.380 -0.902 1.735 0.1334 0.0014 0.0077
H17 -0.402 -3.691 0.602 0.0182 -0.0019 0.0023
H18 2.748 -5.082 0.978 0.0019 -0.0147 -0.0070
H19 -0.605 -4.072 5.497 -0.1472 -0.0482 0.0677
H20 2.545 -3.491 5.816 0.0138 -0.0208 0.0088
H21 -0.626 0.604 3.780 0.0288 -0.0044 -0.0151
H22 2.223 1.123 5.371 0.0151 -0.0073 -0.0123